Molecules in contact (calculated, isolated molecules, best geometry found, against the relaxed molecules far apart, from a machine-learned potential, ±0.4 kJ/mol)

pair: binding energy (kJ/mol)
C=CCCSC with acetaldehyde, CC=O: 20.3
OCC/C=C/P with water, O: 22.5
acetate, CC(=O)[O-] with trimethylamine, CN(C)C: 35.9
OCS with methanethiol, CS: 22.4

23
C=CCCSC and CC=O, binding energy 20.3 kJ/mol
C -0.250 3.690 -0.886
C -1.149 2.713 -0.997
C -0.816 1.288 -1.308
C -1.204 0.366 -0.156
S -0.933 -1.356 -0.629
C -1.277 -2.126 0.962
H 0.806 3.499 -1.028
H -0.545 4.702 -0.651
H -2.199 2.940 -0.843
H 0.252 1.192 -1.510
H -1.348 0.973 -2.210
H -0.599 0.585 0.724
H -2.257 0.498 0.099
H -2.298 -1.917 1.273
H -0.577 -1.764 1.714
H -1.158 -3.200 0.838
C 2.373 -2.358 0.635
C 2.006 -0.908 0.699
O 1.542 -0.368 1.676
H 3.453 -2.445 0.499
H 1.896 -2.812 -0.233
H 2.076 -2.867 1.547
H 2.206 -0.324 -0.215

18
OCC/C=C/P and O, binding energy 22.5 kJ/mol
O -0.121 -2.376 -0.097
C 1.065 -1.746 0.343
C 1.514 -0.627 -0.598
C 0.431 0.390 -0.784
C 0.352 1.543 -0.113
P -1.111 2.612 -0.118
H -0.861 -1.854 0.234
H 0.932 -1.338 1.349
H 1.838 -2.513 0.390
H 2.407 -0.155 -0.182
H 1.779 -1.065 -1.561
H -0.369 0.120 -1.466
H 1.131 1.801 0.599
H -0.493 3.857 -0.359
H -1.508 2.406 -1.455
O -2.062 -0.613 1.168
H -1.989 0.344 1.128
H -2.935 -0.786 1.522

20
CC(=O)[O-] and CN(C)C, binding energy 35.9 kJ/mol
C 1.788 2.943 -0.812
C 0.577 2.006 -0.630
O 0.028 1.612 -1.686
O 0.249 1.741 0.553
H 1.420 3.951 -1.012
H 2.401 2.972 0.088
H 2.382 2.632 -1.670
C -0.556 -1.682 -0.936
N -0.821 -1.889 0.487
C -1.895 -0.989 0.901
C 0.380 -1.564 1.250
H -0.302 -0.641 -1.177
H -1.444 -1.963 -1.506
H 0.263 -2.336 -1.242
H -2.794 -1.217 0.325
H -2.115 -1.157 1.957
H -1.625 0.064 0.752
H 0.671 -0.512 1.132
H 0.196 -1.762 2.308
H 1.198 -2.207 0.921